Bonds broken and formed, calculated (isolated molecules, 298.15 K, bond dissociation enthalpies in kcal/mol, from a machine-learned potential, ±0.5 kcal/mol):

Cc1cscc1C(F)(F)F + chlorine (ClCl) -> hydrogen chloride (Cl) + Cc1csc(Cl)c1C(F)(F)F
Broken: H-C in Cc1cscc1C(F)(F)F 119.1, Cl-Cl in chlorine (ClCl) 57.8
Formed: H-Cl in hydrogen chloride (Cl) 103.0, C-Cl in Cc1csc(Cl)c1C(F)(F)F 95.4
ΔH = 176.9 - 198.4 = -21.5 kcal/mol

Cc1ccncc1C(=O)O + hydrogen ([H][H]) -> water (O) + Cc1ccncc1C=O
Broken: O-C in Cc1ccncc1C(=O)O 108.3, H-H in hydrogen ([H][H]) 104.1
Formed: O-H in water (O) 118.6, C-H in Cc1ccncc1C=O 90.4
ΔH = 212.4 - 209.0 = 3.4 kcal/mol